# Computed effects of one substituent (isolated molecules, 298.15 K, machine-learned potential, ±2 kJ/mol)

## Addition of hydrogen cyanide to the carbonyl group with C#N

| substituent | molecule | product | reaction enthalpy (kJ/mol) |
| --- | --- | --- | --- |
| chloro | O=C(CCl)CCO | N#CC(O)(CCl)CCO | -54 |
| methoxy | COCC(=O)CCO | COCC(O)(C#N)CCO | -53 |
| carboxy | O=C(O)CC(=O)CCO | N#CC(O)(CCO)CC(=O)O | -53 |
| amino | NCC(=O)CCO | N#CC(O)(CN)CCO | -53 |
| 2-thienyl | O=C(CCO)Cc1cccs1 | N#CC(O)(CCO)Cc1cccs1 | -53 |
| vinyl | C=CCC(=O)CCO | C=CCC(O)(C#N)CCO | -52 |
| 4-chlorophenyl | O=C(CCO)Cc1ccc(Cl)cc1 | N#CC(O)(CCO)Cc1ccc(Cl)cc1 | -51 |
| acetamido | CC(=O)NCC(=O)CCO | CC(=O)NCC(O)(C#N)CCO | -51 |
| 4-aminophenyl | Nc1ccc(CC(=O)CCO)cc1 | N#CC(O)(CCO)Cc1ccc(N)cc1 | -51 |
| methoxymethyl | COCCC(=O)CCO | COCCC(O)(C#N)CCO | -51 |
| phenyl | O=C(CCO)Cc1ccccc1 | N#CC(O)(CCO)Cc1ccccc1 | -51 |
| methoxycarbonyl | COC(=O)CC(=O)CCO | COC(=O)CC(O)(C#N)CCO | -50 |
| aminomethyl | NCCC(=O)CCO | N#CC(O)(CCN)CCO | -50 |
| 4-(trifluoromethyl)phenyl | O=C(CCO)Cc1ccc(C(F)(F)F)cc1 | N#CC(O)(CCO)Cc1ccc(C(F)(F)F)cc1 | -50 |
| fluoromethyl | O=C(CCO)CCF | N#CC(O)(CCO)CCF | -50 |
| nitro | O=C(CCO)C[N+](=O)[O-] | N#CC(O)(CCO)C[N+](=O)[O-] | -50 |
| carboxymethyl | O=C(O)CCC(=O)CCO | N#CC(O)(CCO)CCC(=O)O | -49 |
| hydroxy | O=C(CO)CCO | N#CC(O)(CO)CCO | -49 |
| 4-methoxyphenyl | COc1ccc(CC(=O)CCO)cc1 | COc1ccc(CC(O)(C#N)CCO)cc1 | -49 |
| cyclobutyl | O=C(CCO)CC1CCC1 | N#CC(O)(CCO)CC1CCC1 | -48 |
| carbamoyl | NC(=O)CC(=O)CCO | N#CC(O)(CCO)CC(N)=O | -48 |
| 2-hydroxyethyl | O=C(CCO)CCCO | N#CC(O)(CCO)CCCO | -48 |
| allyl | C=CCCC(=O)CCO | C=CCCC(O)(C#N)CCO | -46 |
| methyl | CCC(=O)CCO | CCC(O)(C#N)CCO | -46 |
| fluoro | O=C(CF)CCO | N#CC(O)(CF)CCO | -46 |
| acetoxy | CC(=O)OCC(=O)CCO | CC(=O)OCC(O)(C#N)CCO | -45 |
| propynyl | CC#CCC(=O)CCO | CC#CCC(O)(C#N)CCO | -44 |
| oxiranyl | O=C(CCO)CC1CO1 | N#CC(O)(CCO)CC1CO1 | -44 |
| methylthio | CSCC(=O)CCO | CSCC(O)(C#N)CCO | -44 |
| benzyl | O=C(CCO)CCc1ccccc1 | N#CC(O)(CCO)CCc1ccccc1 | -42 |
| isopropenyl | C=C(C)CC(=O)CCO | C=C(C)CC(O)(C#N)CCO | -42 |
| methylsulfonyl | CS(=O)(=O)CC(=O)CCO | CS(=O)(=O)CC(O)(C#N)CCO | -42 |
| trifluoromethyl | O=C(CCO)CC(F)(F)F | N#CC(O)(CCO)CC(F)(F)F | -41 |
| hydroxymethyl | O=C(CCO)CCO | N#CC(O)(CCO)CCO | -41 |
| dimethylphosphino | CP(C)CC(=O)CCO | CP(C)CC(O)(C#N)CCO | -41 |
| chloromethyl | O=C(CCO)CCCl | N#CC(O)(CCO)CCCl | -41 |
| methylsulfinyl | CS(=O)CC(=O)CCO | CS(=O)CC(O)(C#N)CCO | -40 |
| tert-butyl | CC(C)(C)CC(=O)CCO | CC(C)(C)CC(O)(C#N)CCO | -39 |
| 4-cyanophenyl | N#Cc1ccc(CC(=O)CCO)cc1 | N#Cc1ccc(CC(O)(C#N)CCO)cc1 | -39 |
| trimethylsilyl | C[Si](C)(C)CC(=O)CCO | C[Si](C)(C)CC(O)(C#N)CCO | -35 |

## Bond dissociation enthalpy

| substituent | molecule | product | bond dissociation enthalpy (kJ/mol) |
| --- | --- | --- | --- |
| H | OCc1ccncn1 | OCc1[c]cncn1 + [H] | 478 |
| tert-butyl | CC(C)(C)c1nccc(CO)n1 | CC(C)(C)c1nc[c]c(CO)n1 + [H] | 480 |
| allyl | C=CCc1nccc(CO)n1 | C=CCc1nc[c]c(CO)n1 + [H] | 480 |
| methyl | Cc1nccc(CO)n1 | Cc1nc[c]c(CO)n1 + [H] | 480 |
| formyl | O=Cc1nccc(CO)n1 | O=Cc1nc[c]c(CO)n1 + [H] | 480 |
| aminomethyl | NCc1nccc(CO)n1 | NCc1nc[c]c(CO)n1 + [H] | 480 |
| ethynyl | C#Cc1nccc(CO)n1 | C#Cc1nc[c]c(CO)n1 + [H] | 481 |
| methylsulfonyl | CS(=O)(=O)c1nccc(CO)n1 | CS(=O)(=O)c1nc[c]c(CO)n1 + [H] | 482 |
| cyano | N#Cc1nccc(CO)n1 | N#Cc1nc[c]c(CO)n1 + [H] | 482 |
| mercapto | OCc1ccnc(S)n1 | OCc1[c]cnc(S)n1 + [H] | 483 |
| chloro | OCc1ccnc(Cl)n1 | OCc1[c]cnc(Cl)n1 + [H] | 484 |
| acetoxy | CC(=O)Oc1nccc(CO)n1 | CC(=O)Oc1nc[c]c(CO)n1 + [H] | 484 |
| amino | Nc1nccc(CO)n1 | Nc1nc[c]c(CO)n1 + [H] | 485 |